Dissociation curves (computed, gas phase, molecules kept rigid in the shapes that they have in contact, zero with the same shapes far apart, machine-learned potential, ±0.4 kJ/mol)

Oc1ccccn1 (2-hydroxypyridine) and CS(C)=O (dimethyl sulfoxide), H···O:

distance (Å): interaction energy (kJ/mol)
1.31: -16.8
1.51: -50.1
1.71: -57.0
1.91: -53.3
2.11: -46.0
2.41: -34.6
2.71: -25.2
3.21: -14.7
3.71: -8.8
4.71: -3.5
5.71: -1.5
7.71: -0.4

[SiH3]N1C=CCC1 and CNC (dimethylamine), C···N:

2.91: -9.0
3.11: -18.4
3.31: -20.5
3.51: -19.3
3.71: -16.8
4.01: -12.8
4.31: -9.3
4.81: -5.4
5.31: -3.2
6.31: -1.3
7.31: -0.6
9.31: -0.2